**Isomers, computed (gas phase, 298.15 K)**

C13H21NSi (±0.2 kcal/mol):

isomer,relative enthalpy (kcal/mol)
C[C@H](c1ccccc1)[C@]1([Si](C)(C)C)CN1,0.0
C[C@H](c1ccccc1)[C@@]1([Si](C)(C)C)CN1,0.2

C13H22 (±0.6 kcal/mol):

isomer,relative enthalpy (kcal/mol)
C=CC[C@@H]1CC[C@@H](C2CCC2)CC1,0.0
CC#C[C@@H]1CC[C@@H](C(C)(C)C)CC1,1.5

C10H14F3N5O3 (±0.3 kcal/mol):

isomer,relative enthalpy (kcal/mol)
N#C[C@]12CCC[C@@](O)(C=O)[C@H]1N[C@](NN)(OC(F)(F)F)N2,0.0
N#C[C@]12CCC[C@](O)(C=O)[C@H]1N[C@](NN)(OC(F)(F)F)N2,0.1
N#C[C@]12CCC[C@@](O)(C=O)[C@H]1N[C@@](NN)(OC(F)(F)F)N2,0.7
N#C[C@]12CCC[C@](O)(C=O)[C@@H]1N[C@](NN)(OC(F)(F)F)N2,4.4

C9H14O2 (±0.2 kcal/mol):

isomer,relative enthalpy (kcal/mol)
C=C[C@H](O)/C=C/C(=O)C(C)C,0.0
C=C[C@H](O)/C=C\C(=O)C(C)C,0.7

C5H11ClNOP (±0.4 kcal/mol):

isomer,relative enthalpy (kcal/mol)
CP(C)C[C@H](Cl)C(N)=O,0.0
CP(C)/C(CCCl)=N/O,49.8
CP(C)[C@H](CCCl)N=O,65.0

C7H11N3O (±0.2 kcal/mol):

isomer,relative enthalpy (kcal/mol)
CN[C@]1(NC(C)=O)C[C@H]1C#N,0.0
CN[C@]1(NC(C)=O)C[C@@H]1C#N,2.5